# Calculated bonds broken and formed (gas phase, 298.15 K, bond dissociation enthalpies in kJ/mol, machine-learned potential, ±3 kJ/mol)

CC(=O)OC(CC(C)(C)C)Oc1ccccc1 + hydrogen, [H][H] → CC(=O)OC(C)Oc1ccccc1 + isobutane, CC(C)C
Broken: C-C in CC(=O)OC(CC(C)(C)C)Oc1ccccc1 368.9, H-H in hydrogen, [H][H] 435.4
Formed: C-H in CC(=O)OC(C)Oc1ccccc1 436.6, C-H in isobutane, CC(C)C 404.9
ΔH = 804.3 - 841.5 = -37.2 kJ/mol

CC(=O)OC(CC(C)C)C(C)C + methane, C → CC(=O)OC(CC(C)C)C(C)(C)C + hydrogen, [H][H]
Broken: C-H in CC(=O)OC(CC(C)C)C(C)C 405.5, C-H in methane, C 438.0
Formed: C-C in CC(=O)OC(CC(C)C)C(C)(C)C 363.7, H-H in hydrogen, [H][H] 435.4
ΔH = 843.5 - 799.1 = 44.4 kJ/mol

CC(=O)OC(CC(F)(F)F)c1cccs1 + hydrogen peroxide, OO → OC(CC(F)(F)F)c1cccs1 + peracetic acid, CC(=O)OO
Broken: C-O in CC(=O)OC(CC(F)(F)F)c1cccs1 305.9, O-O in hydrogen peroxide, OO 209.5
Formed: C-O in OC(CC(F)(F)F)c1cccs1 333.1, O-O in peracetic acid, CC(=O)OO 191.6
ΔH = 515.4 - 524.7 = -9.3 kJ/mol